Computed reaction enthalpies from bond strengths (isolated molecules, 298.15 K, bond dissociation enthalpies in kJ/mol, from a machine-learned potential, ±2 kJ/mol)

CC(C)C=C[N+](=O)[O-] + methane, C -> nitromethane, C[N+](=O)[O-] + C=CC(C)C: ΔH 24.1 kJ/mol
  broken: N-C in CC(C)C=C[N+](=O)[O-] 303.6, C-H in methane, C 438.0
  formed: N-C in nitromethane, C[N+](=O)[O-] 253.2, C-H in C=CC(C)C 464.3